Conformers (calculated, gas phase, atoms numbered as in the SMILES, hydrogens last, ±0.1 kcal/mol):

**COC[C@H](C#N)C[S@@](C)=O**

{"conformer": "1", "shape": "C1-O2-C3-C4 -178°; O2-C3-C4-C5 69°; C3-C4-C7-S8 -62°; C4-C7-S8-C9 -167°", "energy_above_the_lowest_kcal_per_mol": 0.00}
{"conformer": "2", "shape": "C1-O2-C3-C4 -176°; O2-C3-C4-C5 68°; C3-C4-C7-S8 -146°; C4-C7-S8-C9 -70°", "energy_above_the_lowest_kcal_per_mol": 0.31}
{"conformer": "3", "shape": "C1-O2-C3-C4 178°; O2-C3-C4-C5 -177°; C3-C4-C7-S8 -152°; C4-C7-S8-C9 -75°", "energy_above_the_lowest_kcal_per_mol": 0.93}
{"conformer": "4", "shape": "C1-O2-C3-C4 -159°; O2-C3-C4-C5 -176°; C3-C4-C7-S8 63°; C4-C7-S8-C9 177°", "energy_above_the_lowest_kcal_per_mol": 0.94}
{"conformer": "5", "shape": "C1-O2-C3-C4 -179°; O2-C3-C4-C5 64°; C3-C4-C7-S8 -91°; C4-C7-S8-C9 -77°", "energy_above_the_lowest_kcal_per_mol": 1.41}

**COC[C@H](C#N)Cc1ccc([N+](=O)[O-])cc1**

{"conformer": "1", "shape": "C1-O2-C3-C4 180°; O2-C3-C4-C5 -180°; C3-C4-C7-C8 57°; C4-C7-C8-C9 -95°; C10-C11-N12-O13 -178°", "energy_above_the_lowest_kcal_per_mol": 0.00}
{"conformer": "2", "shape": "C1-O2-C3-C4 180°; O2-C3-C4-C5 -175°; C3-C4-C7-C8 -172°; C4-C7-C8-C9 -91°; C10-C11-N12-O13 -1°", "energy_above_the_lowest_kcal_per_mol": 0.85}
{"conformer": "3", "shape": "C1-O2-C3-C4 -175°; O2-C3-C4-C5 69°; C3-C4-C7-C8 -59°; C4-C7-C8-C9 -81°; C10-C11-N12-O13 -180°", "energy_above_the_lowest_kcal_per_mol": 0.94}
{"conformer": "4", "shape": "C1-O2-C3-C4 77°; O2-C3-C4-C5 178°; C3-C4-C7-C8 59°; C4-C7-C8-C9 -92°; C10-C11-N12-O13 180°", "energy_above_the_lowest_kcal_per_mol": 1.42}

**COC[C@H](C#N)c1ccc(F)cc1**

{"conformer": "1", "shape": "C1-O2-C3-C4 -176°; O2-C3-C4-C5 -171°; C3-C4-C7-C8 -84°", "energy_above_the_lowest_kcal_per_mol": 0.00}
{"conformer": "2", "shape": "C1-O2-C3-C4 177°; O2-C3-C4-C5 -63°; C3-C4-C7-C8 -85°", "energy_above_the_lowest_kcal_per_mol": 0.23}
{"conformer": "3", "shape": "C1-O2-C3-C4 -178°; O2-C3-C4-C5 62°; C3-C4-C7-C8 -91°", "energy_above_the_lowest_kcal_per_mol": 0.76}